Reaction enthalpies from bond strengths (calculated, isolated molecules, 298.15 K, bond dissociation enthalpies in kJ/mol, from a machine-learned potential, ±2 kJ/mol):

CCC#CCS(C)(=O)=O + water, O -> CS(=O)(=O)CO + ethylacetylene, C#CCC; broken C-C in CCC#CCS(C)(=O)=O 527.0, O-H in water, O 496.4; formed C-O in CS(=O)(=O)CO 406.3, C-H in ethylacetylene, C#CCC 557.3; ΔH 1023.4 - 963.6 = 59.8 kJ/mol

CCC#C[Si](C)(C)C + chlorine, ClCl -> chloromethane, CCl + C[Si](C)(C)C#CCCl; broken C-C in CCC#C[Si](C)(C)C 325.6, Cl-Cl in chlorine, ClCl 242.0; formed C-Cl in chloromethane, CCl 349.7, C-Cl in C[Si](C)(C)C#CCCl 288.3; ΔH 567.6 - 638.0 = -70.4 kJ/mol

CCCC#CC(C)=O + chloromethane, CCl -> acetone, CC(C)=O + CCCC#CCl; broken C-C in CCCC#CC(C)=O 484.0, C-Cl in chloromethane, CCl 349.7; formed C-C in acetone, CC(C)=O 352.2, C-Cl in CCCC#CCl 458.4; ΔH 833.7 - 810.6 = 23.1 kJ/mol

CCCC#CCCl + chlorine, ClCl -> ClC#CCCl + CCCCl; broken C-C in CCCC#CCCl 527.9, Cl-Cl in chlorine, ClCl 242.0; formed C-Cl in ClC#CCCl 461.2, C-Cl in CCCCl 356.2; ΔH 769.9 - 817.4 = -47.5 kJ/mol